Enthalpies of isomers of C10H15N3O2S, computed (isolated molecules, 298.15 K, ±1.1 kJ/mol)

| isomer | relative enthalpy (kJ/mol) |
| --- | --- |
| C1CC[C@]2(Oc3nnno3)SCCC[C@@H]2C1 | 18 |
| C1CC[C@]2(Oc3nnno3)SCCC[C@H]2C1 | 0 |